**Proton affinity by substituent, computed (gas phase, 298.15 K, machine-learned potential, ±1.9 kJ/mol)**

substituent  molecule            product                 proton affinity (kJ/mol)
mercapto     O=CCNC(=O)NCS       O=CCNC(=[OH+])NCS       896.3
hydroxy      O=CCNC(=O)NCO       O=CCNC(=[OH+])NCO       902.0
H            CNC(=O)NCC=O        CNC(=[OH+])NCC=O        910.5
acetyl       CC(=O)CNC(=O)NCC=O  CC(=O)CNC(=[OH+])NCC=O  917.8
methylthio   CSCNC(=O)NCC=O      CSCNC(=[OH+])NCC=O      919.6
ethyl        CCCNC(=O)NCC=O      CCCNC(=[OH+])NCC=O      920.0
isopropyl    CC(C)CNC(=O)NCC=O   CC(C)CNC(=[OH+])NCC=O   922.0
carbamoyl    NC(=O)CNC(=O)NCC=O  NC(=O)CNC(=[OH+])NCC=O  940.8